Conformers, computed (isolated molecules, atoms numbered as in the SMILES, hydrogens last, from a machine-learned potential, ±0.4 kJ/mol)

CN(C)c1cnccc1C(F)F:

conformer,shape,relative energy (kJ/mol)
1,C1-N2-C4-C5 107°; C8-C9-C10-F11 32°,0.00
2,C1-N2-C4-C5 122°; C8-C9-C10-F11 -95°,13.02
3,C1-N2-C4-C5 77°; C8-C9-C10-F11 -122°,15.15

CC(C)(C/C=N\O)c1ccc(NC(=O)c2nnn[nH]2)c(C=O)c1:

conformer,shape,relative energy (kJ/mol)
1,C1-C2-C4-C5 -177°; C2-C4-C5-N6 -103°; C5-N6-O7-H33 -178°; C1-C2-C8-C9 56°; C10-C11-N12-C13 2°; hydrogen bond N12-H···O22 1.87 Å,0.00
2,C1-C2-C4-C5 60°; C2-C4-C5-N6 131°; C5-N6-O7-H33 178°; C1-C2-C8-C9 47°; C10-C11-N12-C13 1°; hydrogen bond N12-H···O22 1.87 Å,1.03
3,C1-C2-C4-C5 -179°; C2-C4-C5-N6 110°; C5-N6-O7-H33 -180°; C1-C2-C8-C9 59°; C10-C11-N12-C13 -2°; hydrogen bond N12-H···O22 1.87 Å,2.67

CO/C(Cc1ccc(OC)cc1)=N\CSC:

conformer,shape,relative energy (kJ/mol)
1,C1-O2-C3-C4 12°; O2-C3-C4-C5 71°; C3-C4-C5-C6 25°; C7-C8-O9-C10 0°; C3-N13-C14-S15 -88°,0.00
2,C1-O2-C3-C4 12°; O2-C3-C4-C5 72°; C3-C4-C5-C6 43°; C7-C8-O9-C10 0°; C3-N13-C14-S15 84°,3.31
3,C1-O2-C3-C4 14°; O2-C3-C4-C5 71°; C3-C4-C5-C6 47°; C7-C8-O9-C10 179°; C3-N13-C14-S15 84°,3.68
4,C1-O2-C3-C4 9°; O2-C3-C4-C5 74°; C3-C4-C5-C6 -136°; C7-C8-O9-C10 0°; C3-N13-C14-S15 173°,6.56

COc1ncc2c(n1)[C@@](CCOCO)(OC(=O)c1ccnnn1)C2:

conformer,shape,relative energy (kJ/mol)
1,C1-O2-C3-N4 1°; C7-C9-C10-C11 56°; C9-C10-C11-O12 67°; C10-C11-O12-C13 -134°; C11-O12-C13-O14 86°; hydrogen bond O14-H···N8 2.04 Å,0.00
2,C1-O2-C3-N4 179°; C7-C9-C10-C11 85°; C9-C10-C11-O12 73°; C10-C11-O12-C13 91°; C11-O12-C13-O14 -67°; hydrogen bond O14-H···O17 2.14 Å,12.92
3,C1-O2-C3-N4 2°; C7-C9-C10-C11 -45°; C9-C10-C11-O12 76°; C10-C11-O12-C13 -171°; C11-O12-C13-O14 70°,15.88
4,C1-O2-C3-N4 -180°; C7-C9-C10-C11 71°; C9-C10-C11-O12 -174°; C10-C11-O12-C13 -176°; C11-O12-C13-O14 -68°,15.90
5,C1-O2-C3-N4 0°; C7-C9-C10-C11 -175°; C9-C10-C11-O12 66°; C10-C11-O12-C13 103°; C11-O12-C13-O14 -68°,19.45

C=C[C@@H](OC(=O)CNC(C)=O)C(=O)OC:

conformer,shape,relative energy (kJ/mol)
1,C1-C2-C3-O4 -4°; C2-C3-O4-C5 -170°; C3-O4-C5-O6 5°; O4-C5-C7-N8 -177°; C5-C7-N8-C9 172°,0.00
2,C1-C2-C3-O4 129°; C2-C3-O4-C5 -174°; C3-O4-C5-O6 4°; O4-C5-C7-N8 -176°; C5-C7-N8-C9 173°,0.95
3,C1-C2-C3-O4 130°; C2-C3-O4-C5 -176°; C3-O4-C5-O6 4°; O4-C5-C7-N8 -177°; C5-C7-N8-C9 179°,0.99
4,C1-C2-C3-O4 131°; C2-C3-O4-C5 -176°; C3-O4-C5-O6 5°; O4-C5-C7-N8 -173°; C5-C7-N8-C9 89°,3.34
5,C1-C2-C3-O4 -120°; C2-C3-O4-C5 -171°; C3-O4-C5-O6 4°; O4-C5-C7-N8 -176°; C5-C7-N8-C9 176°,4.91

OCC1=C[C@@H]1O:

conformer,shape,relative energy (kJ/mol)
1,H7-O1-C2-C3 -56°; O1-C2-C3-C4 3°; C4-C5-O6-H12 -26°,0.00
2,H7-O1-C2-C3 56°; O1-C2-C3-C4 -2°; C4-C5-O6-H12 97°,0.38
3,H7-O1-C2-C3 -55°; O1-C2-C3-C4 -139°; C4-C5-O6-H12 -24°,2.40
4,H7-O1-C2-C3 -179°; O1-C2-C3-C4 2°; C4-C5-O6-H12 -25°,3.27
5,H7-O1-C2-C3 31°; O1-C2-C3-C4 115°; C4-C5-O6-H12 95°,4.41